**Heats of reaction (calculated, isolated molecules, 298.15 K, ±0.03 eV)**

reaction                                                              type                                             reaction enthalpy (eV)  ΔG (eV)
CN(C)c1cc[nH]n1 + O[N+](=O)[O-] -> CN(C)c1cc([N+](=O)[O-])[nH]n1 + O  nitration of the aromatic ring with nitric acid  -1.190                  -1.131
CN(C)c1cc[nH]n1 + ClCl -> CN(C)c1n[nH]cc1Cl + Cl                      chlorination of the aromatic ring                -1.087                  -1.051
CN(C)c1ccn[nH]1 + O[N+](=O)[O-] -> CN(C)c1cc([N+](=O)[O-])n[nH]1 + O  nitration of the aromatic ring with nitric acid  -1.210                  -1.158
CN(C)c1ccn[nH]1 + ClCl -> CN(C)c1[nH]ncc1Cl + Cl                      chlorination of the aromatic ring                -1.111                  -1.085
COC(=O)c1cc(C(=O)O)n[nH]1 + ClCl -> COC(=O)c1[nH]nc(C(=O)O)c1Cl + Cl  chlorination of the aromatic ring                -0.950                  -0.924
COC(=O)c1cc(C(=O)O)n[nH]1 + C -> COC(=O)c1cc(C)n[nH]1 + O=CO          exchange of groups with methane                  0.293                   0.171